Calculated reaction enthalpies from bond strengths (isolated molecules, 298.15 K, bond dissociation enthalpies in kJ/mol, machine-learned potential, ±2 kJ/mol):

NCN=CCC(N)=O + S → NCN=CCS + NC=O: ΔH 44 kJ/mol
  broken: C-C in NCN=CCC(N)=O 324, S-H in S 380
  formed: C-S in NCN=CCS 267, C-H in NC=O 393

CC=C=CC=O + OO → O=CC=C=CCO + O: ΔH -251 kJ/mol
  broken: C-H in CC=C=CC=O 375, O-O in OO 210
  formed: C-O in O=CC=C=CCO 340, H-O in O 496

N#CC1COC(C(=O)O)C1 + C → CC#N + O=C(O)C1CCCO1: ΔH -2 kJ/mol
  broken: C-C in N#CC1COC(C(=O)O)C1 488, C-H in C 438
  formed: C-C in CC#N 512, C-H in O=C(O)C1CCCO1 416

C=CC(Cl)OC=CC(N)=O + N → NC=CC(N)=O + C=CC(O)Cl: ΔH -37 kJ/mol
  broken: C-O in C=CC(Cl)OC=CC(N)=O 425, N-H in N 449
  formed: C-N in NC=CC(N)=O 462, O-H in C=CC(O)Cl 449

C#Cc1ncnn1C#N + CCl → C + C#Cc1nc(Cl)nn1C#N: ΔH -5 kJ/mol
  broken: H-C in C#Cc1ncnn1C#N 500, C-Cl in CCl 350
  formed: H-C in C 438, C-Cl in C#Cc1nc(Cl)nn1C#N 417

Cc1nc(C=O)cs1 + BrBr → O=Cc1csc(Br)n1 + CBr: ΔH 11 kJ/mol
  broken: C-C in Cc1nc(C=O)cs1 441, Br-Br in BrBr 192
  formed: C-Br in O=Cc1csc(Br)n1 328, C-Br in CBr 294

ClCc1cccc(C2CO2)c1 + ClCl → ClCc1cccc(C2CO2)c1Cl + Cl: ΔH -120 kJ/mol
  broken: C-H in ClCc1cccc(C2CO2)c1 475, Cl-Cl in ClCl 242
  formed: C-Cl in ClCc1cccc(C2CO2)c1Cl 406, H-Cl in Cl 431